Enthalpies of isomers of C9H6N4O2 (calculated, gas phase, 298.15 K, machine-learned potential, ±3 kJ/mol)

| isomer | relative enthalpy (kJ/mol) |
| --- | --- |
| C=Cc1cnc2nc([N+](=O)[O-])cnc2c1 | 293.1 |
| Cc1cc(/C=N/O)nc2noc(C#N)c12 | 288.2 |
| O=C(Oc1ccncc1)c1ccnnn1 | 169.1 |
| O=C(Oc1ccncn1)c1cnccn1 | 0.0 |